Tautomers, computed (isolated molecules, 298.15 K, from a machine-learned potential, ±2 kJ/mol):

tautomer A	tautomer B	ΔH (A to B) (kJ/mol)	ΔG (A to B) (kJ/mol)
C=CC1CC(C(F)(F)F)OC1=O	C=CC1=C(O)OC(C(F)(F)F)C1	70	68
NC(=O)N1CCC([N+](=O)[O-])C1	N=C(O)N1CCC([N+](=O)[O-])C1	64	63
NC(=O)N1CCC([N+](=O)[O-])C1	N=C(O)N1CCC(=[N+]([O-])O)C1	110	109
NC(=O)N1CCC([N+](=O)[O-])C1	NC(=O)N1CCC(=[N+]([O-])O)C1	48	46